Enthalpies of isomers (computed, isolated molecules, 298.15 K)

**C8H10N4O3 (±1 kJ/mol)**

isomer                       relative enthalpy (kJ/mol)
COC(=O)c1ccc(N(N)/C=N/O)nc1  0
COC(=O)c1ccc(N(N)/C=N\O)nc1  12

**C11H11BrO3 (±3 kJ/mol)**

isomer                              relative enthalpy (kJ/mol)
Cc1ccc(CC(=O)OC(=O)CBr)cc1          0
COc1ccc([C@@H]2COC(=O)[C@H]2Br)cc1  65
C=C[C@@H](OC(=O)CBr)Oc1ccccc1       116
COc1ccc(CC(=O)C(=O)CBr)cc1          118

**C13H17NO (±1 kJ/mol)**

isomer                              relative enthalpy (kJ/mol)
NC[C@@H]1CCC(=O)[C@H](c2ccccc2)C1   0
NC[C@@H]1CCC(=O)[C@@H](c2ccccc2)C1  5

**C4H5N3O (±1.5 kJ/mol)**

isomer            relative enthalpy (kJ/mol)
CC(=O)c1ncn[nH]1  0
OCc1cncnn1        129
O/N=C\c1ccn[nH]1  177
c1onc2c1NCN2      227

**C11H9N (±2 kJ/mol)**

isomer                               relative enthalpy (kJ/mol)
N#Cc1ccc(C2=CCC2)cc1                 0
N#C[C@@H]1C=C(c2ccccc2)C1            4
N#Cc1ccc([C@@H]2C=CC2)cc1            21
Cc1ccc(C2=C[C@@H]2C#N)cc1            84
N#Cc1ccc([C@H]2[C@@H]3C[C@@H]32)cc1  91
N#CC[C@@H]1C=C1c1ccccc1              93
C[C@@H]1C=C1c1ccc(C#N)cc1            93
N#C[C@@H]1C=C1Cc1ccccc1              107
C#C/C=C/C(=C)c1ccncc1                130
C#CC1=C[C@@H](c2ccncc2)C1            172
C#C[C@@H]1C=C1c1ccc(N)cc1            229
C#CCC1=C[C@@H]1c1ccncc1              272

**C18H31Cl2PS (±1.3 kJ/mol)**

isomer                                                            relative enthalpy (kJ/mol)
CS[C@@]1(P(C)C)CCCC[C@@H]2[C@@H](C[C@H]3CC[C@@H](Cl)C[C@]32Cl)C1  0
CS[C@@]1(P(C)C)CCCC[C@H]2[C@@H](C[C@@H]3CC[C@H](Cl)C[C@@]32Cl)C1  5
CS[C@@]1(P(C)C)CCCC[C@@H]2[C@@H](C[C@H]3CC[C@H](Cl)C[C@]32Cl)C1   22
CS[C@@]1(P(C)C)CCCC[C@H]2[C@@H](C[C@@H]3CC[C@H](Cl)C[C@]32Cl)C1   28